Proton affinities, calculated (isolated molecules, 298.15 K, ±0.5 kcal/mol):

NC(=O)CCCCCS

| ion formed | atom | proton affinity (kcal/mol) |
| --- | --- | --- |
| NC(=[OH+])CCCCCS | O | 220.6 |

NCCCCCCBr

| ion formed | atom | proton affinity (kcal/mol) |
| --- | --- | --- |
| [NH3+]CCCCCCBr | N | 227.9 |